Reaction energies, calculated (isolated molecules, 298.15 K, machine-learned potential, ±0.9 kcal/mol):

reaction                                                                                                 type                                                             reaction enthalpy (kcal/mol)
COc1ccc2c([N+](=O)[O-])cc(O)nc2c1 + O ⇌ COc1ccc2ccc(O)nc2c1 + O[N+](=O)[O-]                              reverse of the nitration of the aromatic ring with nitric acid   24.9
COc1ccc2ccc(OC(=O)CCl)cc2n1 + Cl ⇌ COc1ccc2ccc(OC(C)=O)cc2n1 + ClCl                                      reverse of the chlorination of a saturated carbon                22.7
COc1ccc2ccc(S(=O)(=O)CCl)nc2c1 + Cl ⇌ COc1ccc2ccc(S(C)(=O)=O)nc2c1 + ClCl                                reverse of the chlorination of a saturated carbon                23.3
COc1ccc2c(Cl)cc(S)nc2c1 + Cl ⇌ COc1ccc2ccc(S)nc2c1 + ClCl                                                reverse of the chlorination of the aromatic ring                 29.2
COc1ccc2c([N+](=O)[O-])cc(SC)cc2n1 + O ⇌ COc1ccc2ccc(SC)cc2n1 + O[N+](=O)[O-]                            reverse of the nitration of the aromatic ring with nitric acid   26.8
COc1cc([N+](=O)[O-])c2ccc(SC)nc2c1 + O ⇌ COc1ccc2ccc(SC)nc2c1 + O[N+](=O)[O-]                            reverse of the nitration of the aromatic ring with nitric acid   26.6
O=[N+]([O-])c1ccc2ccc(OCCl)cc2n1 + Cl ⇌ COc1ccc2ccc([N+](=O)[O-])nc2c1 + ClCl                            reverse of the chlorination of a saturated carbon                28.9
COc1ccc2c(Cl)cccc2n1 + Cl ⇌ COc1ccc2ccccc2n1 + ClCl                                                      reverse of the chlorination of the aromatic ring                 29.4
COc1ccc2cccnc2c1Cl + Cl ⇌ COc1ccc2cccnc2c1 + ClCl                                                        reverse of the chlorination of the aromatic ring                 23.5
CS(=O)(=O)c1ccc2ccc(C(F)(F)F)nc2c1[N+](=O)[O-] + O ⇌ CS(=O)(=O)c1ccc2ccc(C(F)(F)F)nc2c1 + O[N+](=O)[O-]  reverse of the nitration of the aromatic ring with nitric acid   19.1
CS(=O)(=O)c1nc2cc(C3CC3)ccc2cc1Cl + Cl ⇌ CS(=O)(=O)c1ccc2ccc(C3CC3)cc2n1 + ClCl                          reverse of the chlorination of the aromatic ring                 23.7
CCCc1ccc2ccc(S(C)(=O)=O)cc2n1 ⇌ CS(=O)(=O)c1ccc2ccc(C3CC3)nc2c1 + [H][H]                                 reverse of the opening of the three-membered ring with hydrogen  33.8